Reaction enthalpies from bond strengths (calculated, gas phase, 298.15 K, bond dissociation enthalpies in kJ/mol, ±2 kJ/mol)

CNc1c[nH]c(CCl)n1 + CCl → CCCl + CNc1c[nH]c(Cl)n1: ΔH 9.1 kJ/mol
  broken: C-C in CNc1c[nH]c(CCl)n1 448.2, C-Cl in CCl 349.7
  formed: C-C in CCCl 373.0, C-Cl in CNc1c[nH]c(Cl)n1 415.8